A relaxed molecule: calculated positions (Å); atoms in the order of the SMILES, hydrogens last

24
C10H9F3O2
F -2.326 2.047 -2.306
C -2.407 2.069 -0.971
F -1.176 2.306 -0.516
F -3.181 3.079 -0.617
O -2.941 0.942 -0.472
C -2.286 -0.248 -0.865
C -2.406 -1.373 0.089
C -1.067 -0.679 -0.094
C 0.005 -1.372 -0.824
C 1.330 -1.279 -0.623
C 2.057 -0.494 0.346
C 3.401 -0.395 0.564
C 3.576 0.526 1.640
C 2.329 0.921 1.997
O 1.391 0.312 1.223
H -2.331 -0.437 -1.928
H -2.531 -2.365 -0.318
H -2.930 -1.171 1.010
H -0.778 -0.018 0.705
H -0.322 -2.034 -1.619
H 1.978 -1.866 -1.263
H 4.164 -0.920 0.017
H 4.498 0.852 2.085
H 1.953 1.597 2.741

Bonds of each atom but hydrogen, with their lengths:
F1: C2 1.338
C2: F1 1.338, F3 1.334, F4 1.321, O5 1.343
F3: C2 1.334
F4: C2 1.321
O5: C2 1.343, C6 1.414
C6: O5 1.414, C7 1.480, C8 1.505, H16 1.081
C7: C6 1.480, C8 1.519, H17 1.080, H18 1.079
C8: C6 1.505, C7 1.519, C9 1.470, H19 1.076
C9: C8 1.470, C10 1.343, H20 1.085
C10: C9 1.343, C11 1.444, H21 1.084
C11: C10 1.444, C12 1.365, O15 1.365
C12: C11 1.365, C13 1.427, H22 1.076
C13: C12 1.427, C14 1.356, H23 1.074
C14: C13 1.356, O15 1.360, H24 1.073
O15: C11 1.365, C14 1.360

Double bond: C9=C10
Aromatic bonds: C11:C12, C11:O15, C12:C13, C13:C14, C14:O15

C9=C10 Z: C8 and C11 on the same side

SMILES: FC(F)(F)O[C@@H]1C[C@H]1/C=C\c1ccco1